Bond strengths, calculated (isolated molecules, 298.15 K, ±0.02 eV):

**NC(=O)CC(=O)OCF**

bond	radicals formed	bond dissociation enthalpy (eV)
C-N	[NH2] + O=[C]CC(=O)OCF	4.406
C-C	N[C]=O + [CH2]C(=O)OCF	3.615
C-C	[CH2]C(N)=O + O=[C]OCF	3.919
C-O	NC(=O)C[C]=O + [O]CF	4.129
C-O	NC(=O)CC([O])=O + [CH2]F	4.143
C-F	[CH2]OC(=O)CC(N)=O + [F]	4.978
N-H	[NH]C(=O)CC(=O)OCF + [H]	4.968
C-H	NC(=O)[CH]C(=O)OCF + [H]	4.032
C-H	NC(=O)CC(=O)O[CH]F + [H]	4.430

**C1=C(Cc2ccccc2)CCC1**

bond	radicals formed	bond dissociation enthalpy (eV)
C-C	[C]1=CCCC1 + [CH2]c1ccccc1	4.055
C-C	[CH2]C1=CCCC1 + [c]1ccccc1	3.846
C-H	[C]1=C(Cc2ccccc2)CCC1 + [H]	4.944
C-H	[CH](C1=CCCC1)c1ccccc1 + [H]	3.479
C-H	[c]1ccccc1CC1=CCCC1 + [H]	4.880
C-H	[c]1cccc(CC2=CCCC2)c1 + [H]	4.877
C-H	[c]1ccc(CC2=CCCC2)cc1 + [H]	4.894
C-H	[CH]1CCC=C1Cc1ccccc1 + [H]	3.723
C-H	[CH]1CC=C(Cc2ccccc2)C1 + [H]	4.199
C-H	[CH]1C=C(Cc2ccccc2)CC1 + [H]	3.663

**COC1CCC(=O)CC1**

bond	radicals formed	bond dissociation enthalpy (eV)
C-O	[CH3] + [O]C1CCC(=O)CC1	3.665
C-O	C[O] + O=C1CC[CH]CC1	3.778
C-H	[CH2]OC1CCC(=O)CC1 + [H]	4.181
C-H	CO[C]1CCC(=O)CC1 + [H]	4.167
C-H	COC1[CH]CC(=O)CC1 + [H]	4.333
C-H	COC1C[CH]C(=O)CC1 + [H]	3.980